Enthalpies of isomers, calculated (isolated molecules, 298.15 K):

**C7H8O2 (±0.19 kcal/mol)**

isomer	relative enthalpy (kcal/mol)
C#CC/C=C/C(=O)CO	0.0
C#CC/C=C\C(=O)CO	2.1

**C5H10N2O2 (±0.19 kcal/mol)**

isomer	relative enthalpy (kcal/mol)
C/N=C(\N)CCC(=O)O	0.0
C/N=C(/N)CCC(=O)O	3.8

**C8H10S (±0.19 kcal/mol)**

isomer	relative enthalpy (kcal/mol)
C[C@H]1C[C@H]1c1cccs1	0.0
C[C@H]1C[C@@H]1c1cccs1	0.0

**C14H17NO (±0.7 kcal/mol)**

isomer	relative enthalpy (kcal/mol)
CC(C)C[C@H](CC=O)c1ccc(C#N)cc1	0.0
CC(C)[C@H](CC=O)Cc1ccc(C#N)cc1	0.1
Cc1ccc([C@H](CN)Cc2ccco2)cc1	6.2
C=CCNC(=O)[C@H](C=C)Cc1ccccc1	10.6

**C12H17FN8O (±0.3 kcal/mol)**

isomer	relative enthalpy (kcal/mol)
O=C(N[C@H]1[C@@H](F)CCCN1CNc1cnc[nH]1)c1c[nH]nn1	0.0
O=C(N[C@H]1[C@H](F)CCCN1CNc1cnc[nH]1)c1c[nH]nn1	0.4

**C8H14O2 (±0.2 kcal/mol)**

isomer	relative enthalpy (kcal/mol)
CO/C(=C/CCO)C1CC1	0.0
CO/C(=C\CCO)C1CC1	0.8

**C11H12O (±0.2 kcal/mol)**

isomer	relative enthalpy (kcal/mol)
C#C/C=C/CO[C@H](C=C)CC#C	0.0
C#C/C=C\CO[C@H](C=C)CC#C	0.1

**C10H15FO (±0.2 kcal/mol)**

isomer	relative enthalpy (kcal/mol)
C=C[C@H](F)OC/C=C/C1CCC1	0.0
C=C[C@H](F)OC/C=C\C1CCC1	0.5